Conformers, computed (gas phase, atoms numbered as in the SMILES, hydrogens last, from a machine-learned potential, ±0.4 kJ/mol):

**C=C[C@@H](C)C[C@H](C=C)B(O)O**

conformer	shape	relative energy (kJ/mol)
1	C1-C2-C3-C4 119°; C2-C3-C5-C6 56°; C3-C5-C6-C7 54°; C5-C6-C7-C8 130°; C5-C6-B9-O10 151°	0.00
2	C1-C2-C3-C4 106°; C2-C3-C5-C6 55°; C3-C5-C6-C7 -179°; C5-C6-C7-C8 125°; C5-C6-B9-O10 -81°	9.94
3	C1-C2-C3-C4 -5°; C2-C3-C5-C6 173°; C3-C5-C6-C7 -58°; C5-C6-C7-C8 125°; C5-C6-B9-O10 -105°	19.09
4	C1-C2-C3-C4 127°; C2-C3-C5-C6 -55°; C3-C5-C6-C7 -165°; C5-C6-C7-C8 127°; C5-C6-B9-O10 -130°	23.94
5	C1-C2-C3-C4 -69°; C2-C3-C5-C6 64°; C3-C5-C6-C7 56°; C5-C6-C7-C8 106°; C5-C6-B9-O10 117°	30.37

**N=C(COc1ccccc1)OCCCO**

conformer	shape	relative energy (kJ/mol)
1	N1-C2-C3-O4 -2°; C2-C3-O4-C5 -180°; C3-O4-C5-C6 178°; N1-C2-O11-C12 -1°; C2-O11-C12-C13 177°	0.00
2	N1-C2-C3-O4 -1°; C2-C3-O4-C5 180°; C3-O4-C5-C6 0°; N1-C2-O11-C12 -1°; C2-O11-C12-C13 82°	2.31
3	N1-C2-C3-O4 -2°; C2-C3-O4-C5 179°; C3-O4-C5-C6 -180°; N1-C2-O11-C12 -2°; C2-O11-C12-C13 178°	3.66
4	N1-C2-C3-O4 -5°; C2-C3-O4-C5 -83°; C3-O4-C5-C6 -169°; N1-C2-O11-C12 -1°; C2-O11-C12-C13 -177°	4.96
5	N1-C2-C3-O4 10°; C2-C3-O4-C5 81°; C3-O4-C5-C6 -8°; N1-C2-O11-C12 2°; C2-O11-C12-C13 81°	5.22

**CC(=O)OC1=C[C@@H]([Si](C)(C)C)C1**

conformer	shape	relative energy (kJ/mol)
1	C1-C2-O4-C5 180°; C2-O4-C5-C6 0°; C6-C7-Si8-C9 -71°	0.00
2	C1-C2-O4-C5 -179°; C2-O4-C5-C6 180°; C6-C7-Si8-C9 48°	4.86
3	C1-C2-O4-C5 6°; C2-O4-C5-C6 13°; C6-C7-Si8-C9 169°	25.29
4	C1-C2-O4-C5 -5°; C2-O4-C5-C6 123°; C6-C7-Si8-C9 -69°	25.30

**OCc1cccc(SCc2nc(S)cc3nc[nH]c23)c1**

conformer	shape	relative energy (kJ/mol)
1	H21-O1-C2-C3 -70°; O1-C2-C3-C4 -47°; C6-C7-S8-C9 92°; C7-S8-C9-C10 56°; S8-C9-C10-N11 84°; hydrogen bond O1-H···N16 2.14 Å	0.00
2	H21-O1-C2-C3 71°; O1-C2-C3-C4 -162°; C6-C7-S8-C9 143°; C7-S8-C9-C10 -44°; S8-C9-C10-N11 128°	1.79
3	H21-O1-C2-C3 -70°; O1-C2-C3-C4 -61°; C6-C7-S8-C9 131°; C7-S8-C9-C10 -40°; S8-C9-C10-N11 123°	2.91
4	H21-O1-C2-C3 61°; O1-C2-C3-C4 -138°; C6-C7-S8-C9 62°; C7-S8-C9-C10 36°; S8-C9-C10-N11 -122°	3.03
5	H21-O1-C2-C3 -173°; O1-C2-C3-C4 1°; C6-C7-S8-C9 86°; C7-S8-C9-C10 63°; S8-C9-C10-N11 88°	9.07

**C=C[C@@H](O/C=C\C(N)=O)C(C)(C)C**

conformer	shape	relative energy (kJ/mol)
1	C1-C2-C3-O4 -9°; C2-C3-O4-C5 -79°; C3-O4-C5-C6 166°; C5-C6-C7-N8 -4°; C6-C7-N8-H20 10°	0.00
2	C1-C2-C3-O4 125°; C2-C3-O4-C5 -71°; C3-O4-C5-C6 -180°; C5-C6-C7-N8 2°; C6-C7-N8-H20 -176°	0.58

**CC(C)(C)CNS(=O)(=O)CCc1ccccc1**

conformer	shape	relative energy (kJ/mol)
1	C1-C2-C5-N6 59°; C2-C5-N6-S7 151°; C5-N6-S7-O8 -48°; N6-S7-C10-C11 76°; S7-C10-C11-C12 -64°	0.00
2	C1-C2-C5-N6 -62°; C2-C5-N6-S7 135°; C5-N6-S7-O8 133°; N6-S7-C10-C11 -78°; S7-C10-C11-C12 66°	7.79
3	C1-C2-C5-N6 -179°; C2-C5-N6-S7 -150°; C5-N6-S7-O8 -22°; N6-S7-C10-C11 68°; S7-C10-C11-C12 -176°	11.66
4	C1-C2-C5-N6 -178°; C2-C5-N6-S7 -165°; C5-N6-S7-O8 -140°; N6-S7-C10-C11 -62°; S7-C10-C11-C12 -177°	13.97